**Tautomers, computed (gas phase, 298.15 K, ±1.4 kJ/mol)**

| tautomer A | tautomer B | ΔH (A to B) (kJ/mol) | ΔG (A to B) (kJ/mol) | B at equilibrium (%) |
| --- | --- | --- | --- | --- |
| OCOC=C(O)O | O=C(O)COCO | -98.2 | -98.4 | >99 |
| OC=COCC(F)(F)F | O=CCOCC(F)(F)F | -22.1 | -21.0 | >99 |
| OC=COCF | O=CCOCF | -22.8 | -23.8 | >99 |
| OC=COCO | O=CCOCO | -23.7 | -24.2 | >99 |
| [O-][N+](O)=COCBr | O=[N+]([O-])COCBr | -62.4 | -61.6 | >99 |
| [O-][N+](O)=COCCO | O=[N+]([O-])COCCO | -61.2 | -60.0 | >99 |